Heats of reaction (computed, isolated molecules, 298.15 K, machine-learned potential, ±0.03 eV):

reaction,type,ΔH (eV),Gibbs energy of reaction (eV)
O=C1CC(O)CN1 = O=C1CNC(=O)C1 + [H][H] (hydrogen),loss of hydrogen from the alcohol,0.654,0.249
O=C1CC(O)CN1 = O=C1C=CCN1 + O (water),loss of water,0.315,-0.188
O=C1CC(O)CN1 + ClCl (chlorine) = O=C1CC(O)C(Cl)N1 + Cl (hydrogen chloride),chlorination of a saturated carbon,-1.449,-1.413
O=C1CC(O)CN1 + ClCl (chlorine) = O=C1CC(O)(Cl)CN1 + Cl (hydrogen chloride),chlorination of a saturated carbon,-1.423,-1.398
O=C(OCCl)c1cccc(F)c1 + O (water) = O=C(OCO)c1cccc(F)c1 + Cl (hydrogen chloride),exchange of chlorine for hydroxyl,-0.124,-0.088
O=C(OCCl)c1cccc(F)c1 + ClCl (chlorine) = O=C(OCCl)c1cccc(F)c1Cl + Cl (hydrogen chloride),chlorination of the aromatic ring,-0.920,-0.897
O=C(OCCl)c1cccc(F)c1 + O (water) = O=C(O)c1cccc(F)c1 + OCCl,hydrolysis of the C(=O)-O bond,0.025,-0.047
O=C(OCCl)c1cccc(F)c1 + O[N+](=O)[O-] (nitric acid) = O=C(OCCl)c1cc(F)ccc1[N+](=O)[O-] + O (water),nitration of the aromatic ring with nitric acid,-0.973,-0.905
CCc1cccc(NC(=O)CC2CC2)c1 + ClCl (chlorine) = O=C(CC1CC1)Nc1cccc(CCCl)c1 + Cl (hydrogen chloride),chlorination of a saturated carbon,-1.201,-1.181
CCc1cccc(NC(=O)CC2CC2)c1 + ClCl (chlorine) = CCc1cccc(NC(=O)CC2CC2Cl)c1 + Cl (hydrogen chloride),chlorination of a saturated carbon,-1.238,-1.190
CCc1cccc(NC(=O)CC2CC2)c1 + ClCl (chlorine) = CCc1cc(Cl)cc(NC(=O)CC2CC2)c1 + Cl (hydrogen chloride),chlorination of the aromatic ring,-1.275,-1.249
CCc1cccc(NC(=O)CC2CC2)c1 + O[N+](=O)[O-] (nitric acid) = CCc1ccc([N+](=O)[O-])c(NC(=O)CC2CC2)c1 + O (water),nitration of the aromatic ring with nitric acid,-1.327,-1.244
COC(=O)C1CN(NC(C)=O)CCO1 + O (water) = CC(=O)NN1CCOC(C(=O)O)C1 + CO (methanol),hydrolysis of the C(=O)-O bond,0.204,0.133
COC(=O)C1CN(NC(C)=O)CCO1 + O (water) = CC(=O)O (acetic acid) + COC(=O)C1CN(N)CCO1,hydrolysis of the C(=O)-N bond,0.190,0.107
COC(=O)C1CN(NC(C)=O)CCO1 + ClCl (chlorine) = COC(=O)C1OCCN(NC(C)=O)C1Cl + Cl (hydrogen chloride),chlorination of a saturated carbon,-1.405,-1.369
COC(=O)C1CN(NC(C)=O)CCO1 + C (methane) = CC (ethane) + COC(=O)C1CN(NC=O)CCO1,exchange of groups with methane,0.484,0.452
CC(CCC(F)(F)F)C(C)(C)C + ClCl (chlorine) = CC(CC(Cl)C(F)(F)F)C(C)(C)C + Cl (hydrogen chloride),chlorination of a saturated carbon,-1.134,-1.082
CC(CCC(F)(F)F)C(C)(C)C + ClCl (chlorine) = CC(C)(C)C(C)(Cl)CCC(F)(F)F + Cl (hydrogen chloride),chlorination of a saturated carbon,-1.388,-1.321
CC(CCC(F)(F)F)C(C)(C)C + C (methane) = CC(F)(F)F + CCC(C)C(C)(C)C,exchange of groups with methane,0.112,0.038
CC(CCC(F)(F)F)C(C)(C)C + C (methane) = CCCC(C)C(C)(C)C + FC(F)F (fluoroform),exchange of groups with methane,0.468,0.380
OCc1cnoc1 + ClCl (chlorine) = OCc1cnoc1Cl + Cl (hydrogen chloride),chlorination of the aromatic ring,-1.146,-1.125
OCc1cnoc1 + O[N+](=O)[O-] (nitric acid) = O=[N+]([O-])c1oncc1CO + O (water),nitration of the aromatic ring with nitric acid,-0.960,-0.877
OCc1cnoc1 = O=Cc1cnoc1 + [H][H] (hydrogen),loss of hydrogen from the alcohol,0.660,0.301
OCc1cnoc1 + ClCl (chlorine) = OCc1conc1Cl + Cl (hydrogen chloride),chlorination of the aromatic ring,-1.147,-1.133